Enthalpies of homolysis, calculated (isolated molecules, 298.15 K, some bonds left out, ±1.9 kJ/mol)

O=C(CBr)OO

bond	radicals formed	enthalpy of homolysis (kJ/mol)
C-Br	[CH2]C(=O)OO + bromine atom ([Br])	257.6
C-O	O=[C]CBr + [O]O	329.8
O-O	[O]C(=O)CBr + hydroxyl radical ([OH])	188.7
C-H	O=C([CH]Br)OO + hydrogen atom ([H])	388.4
O-H	[O]OC(=O)CBr + hydrogen atom ([H])	406.0

O=C(CC(F)(F)F)OO

bond	radicals formed	enthalpy of homolysis (kJ/mol)
C-C	[CH2]C(=O)OO + F[C](F)F	384.1
C-F	O=C(C[C](F)F)OO + fluorine atom ([F])	529.0
C-O	O=[C]CC(F)(F)F + [O]O	338.7
O-O	[O]C(=O)CC(F)(F)F + hydroxyl radical ([OH])	193.7
C-H	O=C([CH]C(F)(F)F)OO + hydrogen atom ([H])	419.5
O-H	[O]OC(=O)CC(F)(F)F + hydrogen atom ([H])	404.6

O=C(CC1CC1)OO

bond	radicals formed	enthalpy of homolysis (kJ/mol)
C-C	[CH2]C(=O)OO + [CH]1CC1	396.6
C-O	O=[C]CC1CC1 + [O]O	344.6
O-O	[O]C(=O)CC1CC1 + hydroxyl radical ([OH])	191.0
C-H	O=C([CH]C1CC1)OO + hydrogen atom ([H])	375.8
C-H	O=C(C[C]1CC1)OO + hydrogen atom ([H])	447.1
C-H	O=C(CC1[CH]C1)OO + hydrogen atom ([H])	455.8
O-H	[O]OC(=O)CC1CC1 + hydrogen atom ([H])	402.7

O=C(CCCO)OO

bond	radicals formed	enthalpy of homolysis (kJ/mol)
C-C	[CH2]C(=O)OO + [CH2]CO	365.5
C-C	[CH2]CC(=O)OO + [CH2]O	367.8
C-O	[CH2]CCC(=O)OO + hydroxyl radical ([OH])	399.0
C-O	O=[C]CCCO + [O]O	346.8
O-O	[O]C(=O)CCCO + hydroxyl radical ([OH])	193.6
C-H	O=C([CH]CCO)OO + hydrogen atom ([H])	396.9
C-H	O=C(C[CH]CO)OO + hydrogen atom ([H])	415.4
C-H	O=C(CC[CH]O)OO + hydrogen atom ([H])	392.2
O-H	[O]CCCC(=O)OO + hydrogen atom ([H])	441.1
O-H	[O]OC(=O)CCCO + hydrogen atom ([H])	406.3

O=C(CCCl)OO

bond	radicals formed	enthalpy of homolysis (kJ/mol)
C-C	[CH2]C(=O)OO + [CH2]Cl	351.5
C-Cl	[CH2]CC(=O)OO + chlorine atom ([Cl])	351.1
C-O	O=[C]CCCl + [O]O	344.4
O-O	[O]C(=O)CCCl + hydroxyl radical ([OH])	195.0
C-H	O=C([CH]CCl)OO + hydrogen atom ([H])	399.3
C-H	O=C(C[CH]Cl)OO + hydrogen atom ([H])	411.8
O-H	[O]OC(=O)CCCl + hydrogen atom ([H])	405.3

O=C(CCF)OO

bond	radicals formed	enthalpy of homolysis (kJ/mol)
C-C	[CH2]C(=O)OO + [CH2]F	366.0
C-F	[CH2]CC(=O)OO + fluorine atom ([F])	469.4
C-O	O=[C]CCF + [O]O	346.4
O-O	[O]C(=O)CCF + hydroxyl radical ([OH])	194.5
C-H	O=C([CH]CF)OO + hydrogen atom ([H])	402.6
C-H	O=C(C[CH]F)OO + hydrogen atom ([H])	421.7
O-H	[O]OC(=O)CCF + hydrogen atom ([H])	405.9